Reaction energies, computed (gas phase, 298.15 K, from a machine-learned potential, ±0.03 eV)

reaction,type,reaction enthalpy (eV),Gibbs energy of reaction (eV),log10 K
Cc1cccc(P(C)C)c1 + nitric acid (O[N+](=O)[O-]) -> Cc1cc(P(C)C)ccc1[N+](=O)[O-] + water (O),nitration of the aromatic ring with nitric acid,-1.252,-1.152,19.5
Cc1cccc(S)c1 + nitric acid (O[N+](=O)[O-]) -> Cc1cc(S)ccc1[N+](=O)[O-] + water (O),nitration of the aromatic ring with nitric acid,-1.248,-1.143,19.3
Cc1cccc([N+](=O)[O-])c1 + chlorine (ClCl) -> Cc1cc(Cl)cc([N+](=O)[O-])c1 + hydrogen chloride (Cl),chlorination of the aromatic ring,-1.220,-1.198,20.3
ClCc1cccc(-c2ccccc2)c1 + nitric acid (O[N+](=O)[O-]) -> O=[N+]([O-])c1cccc(-c2cccc(CCl)c2)c1 + water (O),nitration of the aromatic ring with nitric acid,-1.320,-1.246,21.1
ClCc1cccc(-c2ccco2)c1 + water (O) -> OCc1cccc(-c2ccco2)c1 + hydrogen chloride (Cl),exchange of chlorine for hydroxyl,0.249,0.263,-4.4
ClCc1cccc(Cc2ccccc2)c1 + methane (C) -> Cc1cccc(CCl)c1 + toluene (Cc1ccccc1),exchange of groups with methane,0.115,-0.057,1.0